Computed enthalpies of isomers (gas phase, 298.15 K, ±0.8 kJ/mol)

**C6H8ClN**

isomer	ΔH relative to the lowest isomer listed (kJ/mol)
N#C[C@H]1CC[C@H](Cl)C1	0.0
N#C[C@H]1CC[C@@H](Cl)C1	4.8

**C11H10**

isomer	ΔH relative to the lowest isomer listed (kJ/mol)
C#CC/C=C/c1ccccc1	0.0
C#CC/C=C\c1ccccc1	7.8